Acidities (calculated, gas phase, 298.15 K, ±0.5 kcal/mol):

CSC(O)C(=O)CO

ion formed: atom, deprotonation enthalpy (kcal/mol)
- CS[C-](O)C(=O)CO: C, 345.1
- CSC(O)C(=O)[CH-]O: C, 346.4
- CSC(O)C(=O)C[O-]: O, 360.2

NCOC[N+](=O)[O-]

- NCO[CH-][N+](=O)[O-]: C, 352.7

O=[N+]([O-])CCCCCF

- O=[N+]([O-])[CH-]CCCCF: C, 349.9